**Isomers (calculated, gas phase, 298.15 K)**

**C10H15FN6OS (±0.3 kcal/mol)**

isomer: ΔH relative to the lowest isomer listed (kcal/mol)
- CN[C@@H]1[C@H](NC(=O)CF)CN[C@@H]1Sc1ccnnn1: 2.6
- CN[C@H]1[C@H](NC(=O)CF)CN[C@H]1Sc1ccnnn1: 0.0
- CN[C@H]1[C@H](NC(=O)CF)CN[C@@H]1Sc1ccnnn1: 2.2
- CN[C@H]1[C@@H](NC(=O)CF)CN[C@@H]1Sc1ccnnn1: 1.0

**C9H14O3 (±0.2 kcal/mol)**

- CC(=O)[C@H]1CCC[C@@H](C(C)=O)O1: 0.0
- CC(=O)[C@H]1CCC[C@H](C(C)=O)O1: 1.5

**C9H10N2O3 (±0.2 kcal/mol)**

- NC[C@H]1O[C@@H]1c1ccc([N+](=O)[O-])cc1: 0.0
- NC[C@H]1O[C@H]1c1ccc([N+](=O)[O-])cc1: 1.7

**C13H18O2 (±0.7 kcal/mol)**

- CC(C)(C)c1cccc(C(=O)CCO)c1: 15.6
- COc1cccc(C(=O)CC(C)(C)C)c1: 23.8
- COCC(=O)c1cccc(C(C)(C)C)c1: 30.4
- CC(=O)O[C@H](c1ccccc1)C(C)(C)C: 4.3
- CC(C)(C)CC(=O)c1cccc(CO)c1: 18.4
- CC(C)(C)[C@H]1CC[C@H](c2ccco2)C1=O: 28.8
- CCCOC(=O)c1cccc(C(C)C)c1: 6.0
- CC(C)(C)[C@H](CC(=O)O)c1ccccc1: 0.0
- OC[C@H]1CCC[C@@H](Cc2ccccc2)O1: 21.0
- Cc1cccc(C(=O)OCC(C)(C)C)c1: 2.7
- CO[C@H]1CCC[C@H](Cc2ccccc2)O1: 25.4
- CCOC(=O)c1cccc(C(C)(C)C)c1: 4.9